Bonds broken and formed (computed, isolated molecules, 298.15 K, bond dissociation enthalpies in kJ/mol, ±2 kJ/mol)

CC(=O)C=CCS + hydrogen fluoride, F -> CC(=O)C=CCF + hydrogen sulfide, S
Broken: C-S in CC(=O)C=CCS 241.2, F-H in hydrogen fluoride, F 570.3
Formed: C-F in CC(=O)C=CCF 394.9, S-H in hydrogen sulfide, S 380.5
ΔH = 811.5 - 775.4 = 36.1 kJ/mol

CC(=O)C=CC[N+](=O)[O-] + hydrogen bromide, Br -> CC(=O)C=CCBr + O=[NH+][O-]
Broken: C-N in CC(=O)C=CC[N+](=O)[O-] 175.7, Br-H in hydrogen bromide, Br 364.7
Formed: C-Br in CC(=O)C=CCBr 221.2, N-H in O=[NH+][O-] 294.5
ΔH = 540.4 - 515.7 = 24.7 kJ/mol

CC(=O)CC=CBr + ammonia, N -> CC(=O)CC=CN + hydrogen bromide, Br
Broken: C-Br in CC(=O)CC=CBr 340.6, N-H in ammonia, N 448.6
Formed: C-N in CC(=O)CC=CN 438.7, Br-H in hydrogen bromide, Br 364.7
ΔH = 789.2 - 803.4 = -14.2 kJ/mol

CC(=O)CC=CCS + hydrogen fluoride, F -> CC(=O)CF + C=CCS
Broken: C-C in CC(=O)CC=CCS 399.8, F-H in hydrogen fluoride, F 570.3
Formed: C-F in CC(=O)CF 438.0, C-H in C=CCS 466.2
ΔH = 970.1 - 904.2 = 65.9 kJ/mol